**Reaction energies, calculated (gas phase, 298.15 K, ±4 kJ/mol)**

reaction: type; heat of reaction (kJ/mol); Gibbs energy of reaction (kJ/mol)
CC(=O)Nc1ccc2c(N)c[nH]c2c1 + C -> CC + Nc1c[nH]c2cc(NC=O)ccc12: exchange of groups with methane; 35; 35
CC(=O)Nc1ccc2c(N)c[nH]c2c1 + ClCl -> Nc1c[nH]c2cc(NC(=O)CCl)ccc12 + Cl: chlorination of a saturated carbon; -114; -109
CC(=O)Nc1ccc2c(N)c[nH]c2c1 + ClCl -> CC(=O)Nc1ccc2c(N)c[nH]c2c1Cl + Cl: chlorination of the aromatic ring; -124; -122
CC(=O)Nc1ccc2c(N)c[nH]c2c1 + O[N+](=O)[O-] -> CC(=O)Nc1ccc2c(N)c([N+](=O)[O-])[nH]c2c1 + O: nitration of the aromatic ring with nitric acid; -155; -145